Bond dissociation enthalpies, computed (isolated molecules, 298.15 K, some bonds left out, from a machine-learned potential, ±2 kJ/mol)

**Nc1ccc([N+](=O)[O-])cc1**

bond: radicals formed | bond dissociation enthalpy (kJ/mol)
- C-H: Nc1c[c]c([N+](=O)[O-])cc1 + hydrogen atom ([H]) | 482.7
- C-H: Nc1[c]cc([N+](=O)[O-])cc1 + hydrogen atom ([H]) | 477.0
- C-N: amino radical ([NH2]) + O=[N+]([O-])c1cc[c]cc1 | 446.4
- N-H: [NH]c1ccc([N+](=O)[O-])cc1 + hydrogen atom ([H]) | 392.1
- C-N: Nc1cc[c]cc1 + O=[N+][O-] | 320.4

**CS(=O)(=O)CC(=O)NCBr**

- N-H: CS(=O)(=O)CC(=O)[N]CBr + hydrogen atom ([H]) | 476.3
- C-H: [CH2]S(=O)(=O)CC(=O)NCBr + hydrogen atom ([H]) | 440.5
- C-N: CS(=O)(=O)C[C]=O + [NH]CBr | 427.0
- C-H: CS(=O)(=O)[CH]C(=O)NCBr + hydrogen atom ([H]) | 420.8
- C-N: CS(=O)(=O)CC([NH])=O + [CH2]Br | 415.7
- C-H: CS(=O)(=O)CC(=O)N[CH]Br + hydrogen atom ([H]) | 406.6
- C-C: [CH2]S(C)(=O)=O + O=[C]NCBr | 391.1
- C-S: methyl radical ([CH3]) + O=C(C[S](=O)=O)NCBr | 317.2
- C-S: C[S](=O)=O + [CH2]C(=O)NCBr | 290.5
- C-Br: [CH2]NC(=O)CS(C)(=O)=O + bromine atom ([Br]) | 270.8

**OCOCC(F)(F)F**

- C-F: OCOC[C](F)F + fluorine atom ([F]) | 531.9
- O-H: [O]COCC(F)(F)F + hydrogen atom ([H]) | 440.3
- C-O: hydroxyl radical ([OH]) + [CH2]OCC(F)(F)F | 414.7
- C-H: O[CH]OCC(F)(F)F + hydrogen atom ([H]) | 409.3
- C-H: OCO[CH]C(F)(F)F + hydrogen atom ([H]) | 406.1
- C-C: [CH2]OCO + F[C](F)F | 399.6
- C-O: [CH2]O + [O]CC(F)(F)F | 378.2
- C-O: [O]CO + [CH2]C(F)(F)F | 353.1

**CC(C)c1cocc1C=O**

- C-H: CC(C)c1[c]occ1C=O + hydrogen atom ([H]) | 502.4
- C-H: CC(C)c1co[c]c1C=O + hydrogen atom ([H]) | 498.8
- C-C: isopropyl radical (C[CH]C) + O=Cc1[c]coc1 | 463.3
- C-C: CC(C)c1[c]coc1 + formyl radical ([CH]=O) | 445.1
- C-H: [CH2]C(C)c1cocc1C=O + hydrogen atom ([H]) | 428.5
- C-H: CC(C)c1cocc1[C]=O + hydrogen atom ([H]) | 377.0
- C-H: C[C](C)c1cocc1C=O + hydrogen atom ([H]) | 376.9
- C-C: methyl radical ([CH3]) + C[CH]c1cocc1C=O | 325.9

**COC(=O)CCCCc1ccccc1**

- C-H: COC(=O)CCCCc1cc[c]cc1 + hydrogen atom ([H]) | 472.4
- C-H: COC(=O)CCCCc1c[c]ccc1 + hydrogen atom ([H]) | 469.0
- C-H: COC(=O)CCCCc1[c]cccc1 + hydrogen atom ([H]) | 468.6
- C-C: [CH2]CCCC(=O)OC + phenyl radical ([c]1ccccc1) | 429.0
- C-O: methoxy radical (C[O]) + O=[C]CCCCc1ccccc1 | 418.4
- C-H: COC(=O)C[CH]CCc1ccccc1 + hydrogen atom ([H]) | 416.2
- C-H: [CH2]OC(=O)CCCCc1ccccc1 + hydrogen atom ([H]) | 415.3
- C-H: COC(=O)CC[CH]Cc1ccccc1 + hydrogen atom ([H]) | 415.0
- C-C: CO[C]=O + [CH2]CCCc1ccccc1 | 391.7
- C-H: COC(=O)[CH]CCCc1ccccc1 + hydrogen atom ([H]) | 389.1
- C-C: [CH2]CC(=O)OC + [CH2]Cc1ccccc1 | 375.5
- C-O: methyl radical ([CH3]) + [O]C(=O)CCCCc1ccccc1 | 365.8
- C-H: COC(=O)CCC[CH]c1ccccc1 + hydrogen atom ([H]) | 365.1
- C-C: [CH2]C(=O)OC + [CH2]CCc1ccccc1 | 359.6
- C-C: [CH2]CCC(=O)OC + benzyl radical ([CH2]c1ccccc1) | 324.3

**C=CCC(=O)N=CC(N)=O**

- N-H: C=CCC(=O)N=CC([NH])=O + hydrogen atom ([H]) | 488.2
- C-H: [CH]=CCC(=O)N=CC(N)=O + hydrogen atom ([H]) | 469.0
- C-H: C=[C]CC(=O)N=CC(N)=O + hydrogen atom ([H]) | 457.5
- C-H: C=CCC(=O)N=[C]C(N)=O + hydrogen atom ([H]) | 431.6
- C-C: vinyl radical ([CH]=C) + [CH2]C(=O)N=CC(N)=O | 397.4
- C-C: [CH]=NC(=O)CC=C + N[C]=O | 367.5
- C-H: C=C[CH]C(=O)N=CC(N)=O + hydrogen atom ([H]) | 337.4
- C-N: C=CC[C]=O + [N]=CC(N)=O | 318.9
- C-C: allyl radical ([CH2]C=C) + NC(=O)C=N[C]=O | 220.4

**C#CCC(O)(O)C1CO1**

- C-H: [C]#CCC(O)(O)C1CO1 + hydrogen atom ([H]) | 558.2
- C-C: [C]#C + [CH2]C(O)(O)C1CO1 | 528.3
- O-H: C#CCC([O])(O)C1CO1 + hydrogen atom ([H]) | 456.2
- C-H: C#CCC(O)(O)[C]1CO1 + hydrogen atom ([H]) | 441.5
- C-H: C#CCC(O)(O)C1[CH]O1 + hydrogen atom ([H]) | 439.3
- C-O: C#CC[C](O)C1CO1 + hydroxyl radical ([OH]) | 410.7
- C-C: C#CC[C](O)O + [CH]1CO1 | 397.5
- C-H: C#C[CH]C(O)(O)C1CO1 + hydrogen atom ([H]) | 381.3
- C-C: C#C[CH2] + O[C](O)C1CO1 | 323.2

**c1snc2c1CC2**

- C-H: [c]1snc2c1CC2 + hydrogen atom ([H]) | 486.3
- C-H: [CH]1Cc2csnc21 + hydrogen atom ([H]) | 393.1
- C-H: [CH]1Cc2nscc21 + hydrogen atom ([H]) | 391.3